## Binding of pairs of molecules, calculated (gas phase, best geometry found, against the relaxed molecules far apart, ±0.1 kcal/mol)

pair: energy gained on contact (kcal/mol) | closest contact
ethylene, C=C with bromine, BrBr: 3.8 | C···Br 3.05 Å

8
C=C and BrBr, energy gained on contact 3.8 kcal/mol
C 0.928 0.658 0.459
C 0.049 0.011 1.227
H 1.835 0.180 0.117
H 0.765 1.683 0.157
H -0.856 0.491 1.573
H 0.214 -1.012 1.532
Br -2.010 -1.378 -3.476
Br -0.926 -0.631 -1.589